Distorted molecules, calculated positions (bohr) and forces (hartree/bohr, ±0.00018). Atoms in the order of the SMILES, hydrogens last

**CS(=O)(=O)C[C@H](Cl)CN**

Energy above the relaxed shape: 0.0667 hartree

atom x y z Fx Fy Fz
C1 2.313 -0.023 3.521 -0.0142 0.0145 0.0280
S2 1.551 2.568 1.727 -0.0355 0.0270 -0.0981
O3 3.219 3.154 -0.395 0.0017 -0.0288 0.0276
O4 0.907 4.629 3.236 -0.0013 0.0374 0.0548
C5 -1.558 1.898 0.214 -0.0015 0.0025 0.0630
C6 -1.435 0.849 -2.262 0.0859 -0.0237 -0.0797
Cl7 -4.451 0.516 -3.523 -0.0149 -0.0061 -0.0063
C8 0.185 -1.775 -2.388 -0.1927 -0.0025 -0.0631
N9 -1.236 -3.642 -0.902 0.0716 0.0105 0.0304
H10 0.942 -0.206 5.097 0.0138 0.0056 -0.0091
H11 4.223 0.243 4.037 0.0197 0.0034 0.0151
H12 2.200 -1.588 2.389 -0.0045 -0.0421 -0.0293
H13 -2.553 0.614 1.552 0.0043 0.0068 -0.0093
H14 -2.619 3.673 0.172 0.0100 0.0015 0.0071
H15 -0.259 2.104 -3.707 -0.0288 -0.0180 0.0345
H16 1.946 -1.453 -2.078 0.1122 0.0147 0.0394
H17 0.013 -2.398 -4.403 0.0074 0.0122 0.0084
H18 -0.215 -5.224 -1.029 -0.0084 -0.0159 0.0044
H19 -3.039 -3.897 -1.187 -0.0248 0.0011 -0.0180

**CC(C)(C)C[C@H](O)c1ccc(C#N)cc1**

Energy above the relaxed shape: 0.2273 hartree

atom x y z Fx Fy Fz
C1 6.539 0.386 -0.746 0.0010 0.0030 0.1248
C2 4.229 -1.241 0.442 0.0827 -0.0390 -0.0937
C3 4.993 -3.955 -0.650 -0.1851 0.0266 -0.0732
C4 4.223 -1.429 3.080 0.1603 0.0917 0.0717
C5 1.930 -0.072 -0.470 -0.0751 -0.0928 -0.0579
C6 -0.728 -1.736 0.123 0.0330 0.1284 0.0475
O7 -0.732 -3.775 -1.299 -0.0646 -0.0498 -0.0445
C8 -3.010 0.289 0.189 0.0202 -0.0795 -0.2076
C9 -4.009 1.702 1.926 0.0776 -0.0445 0.1007
C10 -5.879 3.324 1.738 0.0014 -0.0017 -0.1397
C11 -6.797 3.846 -0.744 -0.0137 -0.0252 0.0683
C12 -9.038 5.339 -0.762 0.0858 -0.0538 -0.0123
N13 -10.661 6.656 -1.042 -0.0874 0.0655 -0.0077
C14 -6.064 2.219 -2.645 -0.0099 0.0170 -0.0796
C15 -4.155 0.503 -2.523 0.0097 0.0280 0.1220
H16 8.504 -0.433 -0.131 -0.0394 0.0181 -0.0144
H17 6.288 0.608 -2.603 -0.0042 -0.0011 -0.0744
H18 6.186 2.308 0.108 0.0174 -0.0127 -0.0065
H19 3.183 -5.183 -0.103 0.0506 0.0108 -0.0068
H20 6.657 -4.616 -0.228 0.0892 -0.0337 0.0350
H21 4.783 -4.001 -2.924 0.0079 0.0062 0.0503
H22 4.244 0.556 3.971 -0.0076 -0.0196 -0.0126
H23 3.012 -2.361 4.121 -0.0644 -0.0611 0.0405
H24 6.510 -1.928 3.812 -0.0668 0.0018 -0.0179
H25 1.694 1.660 0.219 -0.0095 0.0738 0.0332
H26 1.801 0.048 -2.551 0.0060 0.0008 0.0057
H27 -0.762 -2.243 2.003 0.0124 -0.0144 0.0525
H28 -2.499 -4.437 -1.070 0.0352 -0.0001 -0.0121
H29 -2.893 1.167 3.651 -0.0250 0.0207 0.0053
H30 -6.613 4.077 3.183 -0.0546 0.0642 0.1081
H31 -6.835 2.529 -4.615 0.0018 -0.0013 0.0266
H32 -3.485 -0.394 -4.103 0.0153 -0.0264 -0.0311

**CP(C)CC(=O)OCC(C)(C)C**

Energy above the relaxed shape: 0.0102 hartree

atom x y z Fx Fy Fz
C1 -4.976 0.665 1.197 0.0004 0.0002 0.0003
P2 -5.573 -2.499 2.495 0.0002 -0.0001 -0.0001
C3 -5.024 -1.844 5.852 0.0000 -0.0005 0.0001
C4 -2.559 -4.127 1.666 -0.0004 -0.0001 0.0001
C5 -0.278 -2.508 2.039 0.0002 0.0003 0.0005
O6 0.750 -2.117 4.040 -0.0002 -0.0002 -0.0005
O7 0.450 -1.418 -0.137 -0.0008 -0.0013 0.0015
C8 2.525 0.318 0.085 -0.0062 -0.0050 0.0003
C9 3.085 1.430 -2.502 -0.0109 -0.0121 0.0118
C10 3.854 -0.660 -4.334 0.0025 0.0015 0.0005
C11 5.218 3.204 -1.991 0.0180 0.0351 -0.0825
C12 0.766 2.821 -3.508 0.0019 0.0019 0.0000
H13 -6.605 1.852 1.619 0.0000 0.0000 0.0001
H14 -4.774 0.558 -0.847 0.0000 0.0000 -0.0002
H15 -3.289 1.549 1.992 -0.0004 -0.0002 -0.0001
H16 -3.188 -0.978 6.194 0.0000 0.0001 0.0001
H17 -5.148 -3.598 6.925 0.0001 0.0004 -0.0002
H18 -6.518 -0.589 6.513 -0.0001 0.0000 0.0000
H19 -2.426 -5.776 2.889 -0.0001 -0.0002 0.0002
H20 -2.695 -4.740 -0.291 0.0000 0.0000 -0.0002
H21 2.014 1.793 1.436 0.0001 -0.0003 -0.0008
H22 4.159 -0.692 0.834 0.0000 0.0000 -0.0003
H23 2.341 -2.034 -4.562 -0.0004 0.0002 0.0003
H24 4.291 0.136 -6.183 0.0002 0.0002 0.0001
H25 5.530 -1.652 -3.652 -0.0002 0.0000 -0.0002
H26 4.755 4.823 -0.894 -0.0060 0.0086 0.0165
H27 5.773 4.117 -3.988 -0.0100 -0.0172 0.0394
H28 6.938 2.347 -1.415 0.0120 -0.0111 0.0127
H29 0.158 4.288 -2.192 0.0000 0.0000 0.0000
H30 1.201 3.721 -5.310 0.0002 -0.0001 0.0002
H31 -0.804 1.525 -3.797 0.0003 -0.0005 0.0002

**CCCC(=O)O/N=C/C(=O)OC**

Energy above the relaxed shape: 0.0212 hartree

atom x y z Fx Fy Fz
C1 1.716 1.679 -6.919 -0.0002 -0.0004 -0.0004
C2 2.588 -0.529 -5.295 -0.0001 0.0000 0.0001
C3 1.196 -0.685 -2.784 -0.0003 0.0004 0.0001
C4 -1.491 -1.551 -3.114 0.0000 -0.0002 -0.0014
O5 -2.446 -2.240 -5.038 0.0004 0.0002 0.0007
O6 -3.027 -1.594 -0.991 0.0013 0.0005 0.0009
N7 -1.808 -0.838 1.219 -0.0008 -0.0024 -0.0122
C8 -3.344 -0.971 3.066 0.0031 -0.0035 -0.0253
C9 -2.349 -0.248 5.467 -0.1082 -0.0102 0.1317
O10 -3.898 -0.382 7.434 0.0597 0.0038 -0.0832
O11 -0.095 0.495 5.742 0.0485 0.0122 -0.0151
C12 0.748 1.183 8.226 -0.0025 -0.0008 0.0036
H13 -0.279 1.500 -7.390 0.0002 0.0000 0.0000
H14 2.778 1.762 -8.680 -0.0002 0.0000 0.0004
H15 1.991 3.466 -5.931 0.0001 0.0003 0.0001
H16 2.337 -2.297 -6.320 0.0000 -0.0001 -0.0001
H17 4.600 -0.341 -4.893 0.0002 0.0000 0.0000
H18 2.107 -1.998 -1.482 0.0001 -0.0001 0.0000
H19 1.190 1.131 -1.809 0.0001 -0.0002 -0.0001
H20 -5.286 -1.591 2.866 0.0014 0.0012 0.0042
H21 2.709 1.727 8.001 -0.0005 -0.0003 -0.0016
H22 0.575 -0.417 9.501 -0.0011 0.0001 -0.0014
H23 -0.369 2.746 8.945 -0.0011 -0.0006 -0.0010